**Reaction energies (calculated, isolated molecules, 298.15 K, ±2 to 5 kJ/mol)**

| reaction | ΔH (kJ/mol) | Gibbs energy of reaction (kJ/mol) |
| --- | --- | --- |
| CCc1c(SC)cc(C=NO)cc1C(=O)OC1(CCO)CCCC1 ⇌ C=CC1(OC(=O)c2cc(C=NO)cc(SC)c2CC)CCCC1 + water, O | 41 | -5 |
| CCc1c(SC)cc(C=NO)cc1C(=O)OC1(CCO)CCCC1 + hydrogen peroxide, OO ⇌ CCc1c(C(=O)OC2(CCO)CCCC2)cc(C=NO)cc1S(C)=O + water, O | -204 | -197 |
| CCc1c[nH]c(C)c1 + nitric acid, O[N+](=O)[O-] ⇌ CCc1cc(C)[nH]c1[N+](=O)[O-] + water, O | -142 | -135 |
| CCc1c[nH]c(C)c1 + methane, C ⇌ ethane, CC + Cc1c[nH]c(C)c1 | 10 | 7 |
| CCc1c[nH]c(OC(F)(F)F)n1 + chlorine, ClCl ⇌ CC(Cl)c1c[nH]c(OC(F)(F)F)n1 + hydrogen chloride, Cl | -127 | -123 |
| CCc1c[nH]c(OC(F)(F)F)n1 + methane, C ⇌ ethane, CC + Cc1c[nH]c(OC(F)(F)F)n1 | 11 | 7 |
| CCc1cc(C#CC2CCCC3CCCCC23)nc(O)n1 + methane, C ⇌ C#CC1CCCC2CCCCC12 + CCc1cc(C)nc(O)n1 | 19 | 4 |
| CCc1cc(C#CC2CCCC3CCCCC23)nc(O)n1 + nitric acid, O[N+](=O)[O-] ⇌ CCc1nc(O)nc(C#CC2CCCC3CCCCC23)c1[N+](=O)[O-] + water, O | -101 | -93 |
| CCc1cc(C=CC2CO2)cc(OC(=O)c2cc[nH]n2)c1 + chlorine, ClCl ⇌ CCc1cc(C=CC2OC2Cl)cc(OC(=O)c2cc[nH]n2)c1 + hydrogen chloride, Cl | -130 | -127 |
| CCc1cc(C=CC2CO2)cc(OC(=O)c2cc[nH]n2)c1 + nitric acid, O[N+](=O)[O-] ⇌ CCc1cc(C=CC2CO2)cc(OC(=O)c2cc[nH]n2)c1[N+](=O)[O-] + water, O | -106 | -98 |
| CCc1cc(Cl)c(C=NO)c(C#N)n1 + methane, C ⇌ hydrogen cyanide, C#N + CCc1cc(Cl)c(C=NO)c(C)n1 | 11 | 9 |
| CCc1cc(Cl)c(C=NO)c(C#N)n1 + hydrogen, [H][H] ⇌ CCc1cc(Cl)c(CNO)c(C#N)n1 | -71 | -34 |